## Calculated vibrations (gas phase, harmonic)

### CO[C@@H]1S[C@@H](C#Cc2cc3ccccc3cn2)C[C@H]1OC=O, C17H15NO3S

Harmonic vibrations (cm^-1): 4, 17, 25, 52, 62, 71, 97, 120, 135, 172, 176, 188, 204, 228, 270, 294, 316, 333, 358, 368, 425, 431, 462, 472, 480, 495, 503, 545, 549, 588, 618, 651, 682, 697, 743, 762, 783, 791, 797, 811, 846, 868, 898, 905, 952, 952, 961, 975, 981, 1000, 1003, 1031, 1037, 1046, 1072, 1104, 1140, 1152, 1156, 1171, 1184, 1203, 1212, 1220, 1227, 1240, 1270, 1288, 1304, 1321, 1338, 1346, 1349, 1364, 1380, 1396, 1403, 1419, 1465, 1472, 1478, 1486, 1499, 1518, 1529, 1618, 1623, 1672, 1783, 2300, 3012, 3063, 3078, 3079, 3083, 3088, 3114, 3141, 3147, 3154, 3179, 3183, 3194, 3196, 3208
Zero-point energy: 179.9 kcal/mol
Entropy at 298.15 K (vibrations below 60 cm^-1 counted as 60): 607.5 J/(mol K)
Rotational constants (GHz): 0.631, 0.099, 0.096

### CO[C@@H]1S[C@H](C#Cc2cc3ccccc3cn2)C[C@@H]1OC=O, C17H15NO3S

Harmonic vibrations (cm^-1): 4, 17, 25, 46, 51, 72, 115, 131, 148, 171, 177, 197, 208, 211, 249, 274, 327, 332, 345, 374, 418, 426, 458, 464, 480, 491, 499, 528, 552, 554, 625, 663, 682, 696, 707, 758, 762, 791, 798, 818, 868, 874, 904, 912, 952, 953, 959, 981, 987, 1003, 1034, 1035, 1043, 1051, 1070, 1118, 1144, 1153, 1157, 1184, 1193, 1206, 1218, 1228, 1234, 1244, 1270, 1287, 1288, 1307, 1345, 1356, 1372, 1376, 1385, 1398, 1403, 1418, 1465, 1478, 1486, 1495, 1499, 1518, 1529, 1618, 1623, 1672, 1783, 2300, 3010, 3068, 3071, 3076, 3078, 3083, 3084, 3138, 3146, 3151, 3179, 3183, 3194, 3196, 3208
Zero-point energy: 180.0 kcal/mol
Entropy at 298.15 K (vibrations below 60 cm^-1 counted as 60): 607.3 J/(mol K)
Rotational constants (GHz): 0.730, 0.085, 0.082

### CO[C@@H]1S[C@H](C#Cc2cc3ccccc3cn2)C[C@H]1OC=O, C17H15NO3S

Harmonic vibrations (cm^-1): 5, 18, 24, 49, 62, 80, 106, 117, 130, 173, 178, 191, 200, 217, 264, 296, 313, 329, 366, 367, 424, 429, 455, 476, 485, 495, 511, 530, 547, 566, 618, 656, 671, 697, 716, 762, 770, 791, 798, 817, 868, 877, 904, 905, 946, 952, 960, 981, 985, 1003, 1005, 1034, 1044, 1049, 1057, 1109, 1138, 1153, 1157, 1183, 1184, 1206, 1212, 1226, 1233, 1242, 1271, 1288, 1304, 1317, 1332, 1345, 1346, 1369, 1384, 1393, 1404, 1418, 1465, 1474, 1479, 1486, 1499, 1518, 1529, 1618, 1624, 1672, 1786, 2300, 3012, 3061, 3076, 3080, 3080, 3082, 3118, 3139, 3147, 3154, 3179, 3183, 3195, 3197, 3208
Zero-point energy: 179.9 kcal/mol
Entropy at 298.15 K (vibrations below 60 cm^-1 counted as 60): 607.4 J/(mol K)
Rotational constants (GHz): 0.791, 0.084, 0.081

### C=CC(C=C)C[C@@H](C=C)B(O)O, C9H15BO2

Harmonic vibrations (cm^-1): 35, 48, 65, 74, 76, 89, 126, 194, 246, 250, 265, 296, 329, 392, 431, 460, 487, 510, 569, 624, 643, 657, 669, 717, 814, 865, 900, 930, 932, 935, 959, 990, 1017, 1022, 1028, 1033, 1042, 1059, 1097, 1108, 1127, 1192, 1214, 1249, 1280, 1299, 1318, 1323, 1326, 1351, 1366, 1380, 1429, 1456, 1459, 1466, 1490, 1679, 1688, 1694, 2995, 3030, 3038, 3081, 3122, 3127, 3133, 3139, 3143, 3145, 3231, 3234, 3234, 3819, 3850
Zero-point energy: 143.1 kcal/mol
Entropy at 298.15 K (vibrations below 60 cm^-1 counted as 60): 497.6 J/(mol K)
Rotational constants (GHz): 1.232, 0.533, 0.461

### C[C@@H]([C@H]1CCc2ccccc2C1)N(N)c1cnccn1, C16H20N4

Harmonic vibrations (cm^-1): 26, 35, 44, 76, 94, 137, 149, 155, 190, 201, 235, 244, 261, 315, 321, 337, 381, 419, 427, 441, 460, 487, 490, 515, 529, 555, 588, 618, 630, 670, 717, 746, 756, 770, 789, 827, 848, 853, 880, 897, 910, 930, 944, 946, 970, 975, 998, 1001, 1016, 1030, 1055, 1061, 1064, 1092, 1118, 1133, 1141, 1168, 1174, 1175, 1184, 1213, 1215, 1223, 1241, 1246, 1266, 1280, 1309, 1325, 1327, 1328, 1341, 1353, 1369, 1380, 1384, 1402, 1410, 1418, 1461, 1481, 1484, 1489, 1499, 1505, 1510, 1512, 1532, 1576, 1621, 1629, 1654, 1694, 2987, 3006, 3010, 3024, 3031, 3071, 3076, 3083, 3094, 3111, 3132, 3163, 3166, 3176, 3189, 3202, 3205, 3228, 3454, 3559
Zero-point energy: 214.2 kcal/mol
Entropy at 298.15 K (vibrations below 60 cm^-1 counted as 60): 555.4 J/(mol K)
Rotational constants (GHz): 1.064, 0.144, 0.139

### Nc1ccc(COC(=O)/C=C/c2ccco2)cc1, C14H13NO3

Harmonic vibrations (cm^-1): 18, 25, 37, 62, 82, 104, 116, 164, 197, 249, 258, 287, 295, 340, 357, 402, 417, 422, 490, 512, 583, 605, 618, 652, 656, 692, 738, 745, 757, 779, 790, 826, 830, 850, 862, 881, 887, 899, 931, 949, 959, 978, 996, 1003, 1030, 1034, 1036, 1100, 1106, 1145, 1186, 1190, 1200, 1235, 1251, 1290, 1298, 1308, 1313, 1334, 1352, 1361, 1408, 1429, 1475, 1495, 1526, 1562, 1605, 1635, 1657, 1675, 1696, 1766, 3087, 3147, 3167, 3173, 3183, 3188, 3202, 3219, 3260, 3270, 3292, 3569, 3672
Zero-point energy: 153.6 kcal/mol
Entropy at 298.15 K (vibrations below 60 cm^-1 counted as 60): 536.9 J/(mol K)
Rotational constants (GHz): 0.987, 0.143, 0.138